**Reaction enthalpies from bond strengths, computed (isolated molecules, 298.15 K, bond dissociation enthalpies in kcal/mol, ±0.5 kcal/mol)**

CCC(CN)CCCl + N → NCN + CCCCCCl
Broken: C-C in CCC(CN)CCCl 80.9, N-H in N 107.2
Formed: C-N in NCN 81.9, C-H in CCCCCCl 99.3
ΔH = 188.1 - 181.2 = 6.9 kcal/mol

CCC(Cl)CN + CCl → CC + NCC(Cl)CCl
Broken: C-C in CCC(Cl)CN 89.6, C-Cl in CCl 83.6
Formed: C-C in CC 90.0, C-Cl in NCC(Cl)CCl 84.0
ΔH = 173.2 - 174.0 = -0.8 kcal/mol

COC(C)CN + ClCl → Cl + COC(C)(Cl)CN
Broken: H-C in COC(C)CN 95.8, Cl-Cl in ClCl 57.8
Formed: H-Cl in Cl 103.0, C-Cl in COC(C)(Cl)CN 86.6
ΔH = 153.6 - 189.6 = -36.0 kcal/mol

COCC(CN)C1CC1 + Br → NCC(CBr)C1CC1 + CO
Broken: C-O in COCC(CN)C1CC1 86.0, Br-H in Br 87.2
Formed: C-Br in NCC(CBr)C1CC1 72.3, O-H in CO 104.7
ΔH = 173.2 - 177.0 = -3.8 kcal/mol